## Tautomeric equilibria, computed (isolated molecules, 298.15 K, ±1.5 kJ/mol)

tautomer A,tautomer B,ΔH (A to B) (kJ/mol),ΔG (A to B) (kJ/mol),B at equilibrium (%)
CC#CC(C)C=N,CC#CC(C)=CN,-20.6,-21.0,>99
S=CCCl,SC=CCl,-15.1,-13.8,>99
O=CC1N=CN=N1,O=Cc1nc[nH]n1,-129.6,-127.1,>99
O=Cc1nnc[nH]1,O=Cc1nc[nH]n1,-6.9,-7.1,95
OC=C1N=CN=N1,O=Cc1nc[nH]n1,-85.6,-86.6,>99
O=Cc1ncn[nH]1,O=Cc1nc[nH]n1,11.5,11.2,1
CC(CS)=C(O)O,CC(CS)C(=O)O,-94.8,-92.9,>99
COC(O)=C(N)SC,COC(=O)C(N)SC,-95.8,-94.3,>99
COC(O)C(=N)SC,COC(=O)C(N)SC,-73.8,-74.5,>99
COc1cc[nH]n1,COc1ccn[nH]1,11.3,11.0,1
C=C(O)CC=CC(F)F,CC(=O)CC=CC(F)F,-50.0,-53.2,>99
C=C(O)C=CCC(F)F,CC(=O)CC=CC(F)F,-28.3,-32.4,>99
CC(O)=CC=CC(F)F,CC(=O)CC=CC(F)F,-22.5,-24.8,>99
CC(=O)C=CCC(F)F,CC(=O)CC=CC(F)F,12.6,10.7,1
NCc1cc(=S)[nH]o1,NCc1cc(S)no1,-38.2,-39.9,>99
CCCN=C(O)CO,CCCNC(=O)CO,-59.7,-62.4,>99
CCCNC(O)C=O,CCCNC(=O)CO,-81.0,-82.7,>99
CCCNC(O)=CO,CCCNC(=O)CO,-111.4,-113.4,>99
C=C(O)NC1=NCCO1,CC(=O)NC1=NCCO1,-74.0,-76.5,>99
CC(=O)N=C1NCCO1,CC(=O)NC1=NCCO1,2.8,0.7,43
CC(O)=NC1=NCCO1,CC(=O)NC1=NCCO1,-13.8,-16.6,>99
C=C(O)N=C1NCCO1,CC(=O)NC1=NCCO1,-91.5,-96.4,>99
CSC=CO,CSCC=O,-20.8,-21.8,>99